**Interaction energies, computed (gas phase, molecules kept rigid in the shapes that they have in contact, zero with the same shapes far apart, from a machine-learned potential, ±0.4 kJ/mol)**

C=CC[C@@H](C)N and fluoromethane, CF, N···C:

{"distance_angstrom": 3.12, "energy_kj_per_mol": -5}
{"distance_angstrom": 3.32, "energy_kj_per_mol": -12}
{"distance_angstrom": 3.52, "energy_kj_per_mol": -14}
{"distance_angstrom": 3.72, "energy_kj_per_mol": -13}
{"distance_angstrom": 3.92, "energy_kj_per_mol": -11}
{"distance_angstrom": 4.22, "energy_kj_per_mol": -9}
{"distance_angstrom": 4.52, "energy_kj_per_mol": -6}
{"distance_angstrom": 5.02, "energy_kj_per_mol": -4}
{"distance_angstrom": 5.52, "energy_kj_per_mol": -3}
{"distance_angstrom": 6.52, "energy_kj_per_mol": -1}
{"distance_angstrom": 7.52, "energy_kj_per_mol": -1}
{"distance_angstrom": 9.52, "energy_kj_per_mol": 0}

OC1CC1 and ethylene oxide, C1CO1, H···O:

{"distance_angstrom": 1.50, "energy_kj_per_mol": -5}
{"distance_angstrom": 1.70, "energy_kj_per_mol": -24}
{"distance_angstrom": 1.90, "energy_kj_per_mol": -28}
{"distance_angstrom": 2.10, "energy_kj_per_mol": -26}
{"distance_angstrom": 2.30, "energy_kj_per_mol": -22}
{"distance_angstrom": 2.60, "energy_kj_per_mol": -16}
{"distance_angstrom": 2.90, "energy_kj_per_mol": -12}
{"distance_angstrom": 3.40, "energy_kj_per_mol": -7}
{"distance_angstrom": 3.90, "energy_kj_per_mol": -4}
{"distance_angstrom": 4.90, "energy_kj_per_mol": -2}
{"distance_angstrom": 5.90, "energy_kj_per_mol": -1}
{"distance_angstrom": 7.90, "energy_kj_per_mol": 0}

methanethiol, CS and butane, CCCC, S···C:

{"distance_angstrom": 3.70, "energy_kj_per_mol": -4}
{"distance_angstrom": 3.90, "energy_kj_per_mol": -8}
{"distance_angstrom": 4.10, "energy_kj_per_mol": -9}
{"distance_angstrom": 4.30, "energy_kj_per_mol": -8}
{"distance_angstrom": 4.50, "energy_kj_per_mol": -7}
{"distance_angstrom": 4.80, "energy_kj_per_mol": -5}
{"distance_angstrom": 5.10, "energy_kj_per_mol": -4}
{"distance_angstrom": 5.60, "energy_kj_per_mol": -2}
{"distance_angstrom": 6.10, "energy_kj_per_mol": -1}
{"distance_angstrom": 7.10, "energy_kj_per_mol": -1}
{"distance_angstrom": 8.10, "energy_kj_per_mol": 0}
{"distance_angstrom": 10.10, "energy_kj_per_mol": 0}

CO/C=C/P and acetaldehyde, CC=O, C···C:

{"distance_angstrom": 2.92, "energy_kj_per_mol": -10}
{"distance_angstrom": 3.12, "energy_kj_per_mol": -16}
{"distance_angstrom": 3.32, "energy_kj_per_mol": -18}
{"distance_angstrom": 3.52, "energy_kj_per_mol": -17}
{"distance_angstrom": 3.72, "energy_kj_per_mol": -15}
{"distance_angstrom": 4.02, "energy_kj_per_mol": -12}
{"distance_angstrom": 4.32, "energy_kj_per_mol": -9}
{"distance_angstrom": 4.82, "energy_kj_per_mol": -6}
{"distance_angstrom": 5.32, "energy_kj_per_mol": -4}
{"distance_angstrom": 6.32, "energy_kj_per_mol": -2}
{"distance_angstrom": 7.32, "energy_kj_per_mol": -1}
{"distance_angstrom": 9.32, "energy_kj_per_mol": 0}

C[SiH2]CS and methanol, CO, S···H:

{"distance_angstrom": 2.07, "energy_kj_per_mol": -12}
{"distance_angstrom": 2.27, "energy_kj_per_mol": -21}
{"distance_angstrom": 2.47, "energy_kj_per_mol": -23}
{"distance_angstrom": 2.67, "energy_kj_per_mol": -22}
{"distance_angstrom": 2.87, "energy_kj_per_mol": -19}
{"distance_angstrom": 3.17, "energy_kj_per_mol": -15}
{"distance_angstrom": 3.47, "energy_kj_per_mol": -12}
{"distance_angstrom": 3.97, "energy_kj_per_mol": -7}
{"distance_angstrom": 4.47, "energy_kj_per_mol": -5}
{"distance_angstrom": 5.47, "energy_kj_per_mol": -2}
{"distance_angstrom": 6.47, "energy_kj_per_mol": -1}
{"distance_angstrom": 8.47, "energy_kj_per_mol": 0}

OC(O)CBr and pyrrole, c1cc[nH]c1, O···N:

{"distance_angstrom": 2.61, "energy_kj_per_mol": -14}
{"distance_angstrom": 2.81, "energy_kj_per_mol": -27}
{"distance_angstrom": 3.01, "energy_kj_per_mol": -30}
{"distance_angstrom": 3.21, "energy_kj_per_mol": -28}
{"distance_angstrom": 3.41, "energy_kj_per_mol": -25}
{"distance_angstrom": 3.71, "energy_kj_per_mol": -20}
{"distance_angstrom": 4.01, "energy_kj_per_mol": -15}
{"distance_angstrom": 4.51, "energy_kj_per_mol": -9}
{"distance_angstrom": 5.01, "energy_kj_per_mol": -6}
{"distance_angstrom": 6.01, "energy_kj_per_mol": -2}
{"distance_angstrom": 7.01, "energy_kj_per_mol": -1}
{"distance_angstrom": 9.01, "energy_kj_per_mol": 0}